# Effects of one substituent (computed, gas phase, 298.15 K, ±0.5 kcal/mol)

## Addition of hydrogen cyanide to the carbonyl group with C#N

substituent: molecule, product, reaction enthalpy (kcal/mol)
aminomethyl: NCCC(=O)CCc1ccccc1, N#CC(O)(CCN)CCc1ccccc1, -14.5
methoxycarbonyl: COC(=O)CC(=O)CCc1ccccc1, COC(=O)CC(O)(C#N)CCc1ccccc1, -14.5
amino: NCC(=O)CCc1ccccc1, N#CC(O)(CN)CCc1ccccc1, -13.8
acetamido: CC(=O)NCC(=O)CCc1ccccc1, CC(=O)NCC(O)(C#N)CCc1ccccc1, -13.7
methoxy: COCC(=O)CCc1ccccc1, COCC(O)(C#N)CCc1ccccc1, -13.0
chloro: O=C(CCl)CCc1ccccc1, N#CC(O)(CCl)CCc1ccccc1, -12.8
nitro: O=C(CCc1ccccc1)C[N+](=O)[O-], N#CC(O)(CCc1ccccc1)C[N+](=O)[O-], -12.6
mercapto: O=C(CS)CCc1ccccc1, N#CC(O)(CS)CCc1ccccc1, -12.5
fluoro: O=C(CF)CCc1ccccc1, N#CC(O)(CF)CCc1ccccc1, -12.4
bromo: O=C(CBr)CCc1ccccc1, N#CC(O)(CBr)CCc1ccccc1, -12.3
vinyl: C=CCC(=O)CCc1ccccc1, C=CCC(O)(C#N)CCc1ccccc1, -12.3
carbamoyl: NC(=O)CC(=O)CCc1ccccc1, N#CC(O)(CCc1ccccc1)CC(N)=O, -12.2
carboxy: O=C(O)CC(=O)CCc1ccccc1, N#CC(O)(CCc1ccccc1)CC(=O)O, -12.1
ethynyl: C#CCC(=O)CCc1ccccc1, C#CCC(O)(C#N)CCc1ccccc1, -12.0
cyclopropyl: O=C(CCc1ccccc1)CC1CC1, N#CC(O)(CCc1ccccc1)CC1CC1, -11.8
H: CC(=O)CCc1ccccc1, CC(O)(C#N)CCc1ccccc1, -11.8
acetoxy: CC(=O)OCC(=O)CCc1ccccc1, CC(=O)OCC(O)(C#N)CCc1ccccc1, -11.8
cyano: N#CCC(=O)CCc1ccccc1, N#CCC(O)(C#N)CCc1ccccc1, -11.8
benzyl: O=C(CCc1ccccc1)CCc1ccccc1, N#CC(O)(CCc1ccccc1)CCc1ccccc1, -11.2
dimethylamino: CN(C)CC(=O)CCc1ccccc1, CN(C)CC(O)(C#N)CCc1ccccc1, -11.2
hydroxy: O=C(CO)CCc1ccccc1, N#CC(O)(CO)CCc1ccccc1, -10.8
phenyl: O=C(CCc1ccccc1)Cc1ccccc1, N#CC(O)(CCc1ccccc1)Cc1ccccc1, -10.7
methylsulfonyl: CS(=O)(=O)CC(=O)CCc1ccccc1, CS(=O)(=O)CC(O)(C#N)CCc1ccccc1, -10.6
trifluoromethyl: O=C(CCc1ccccc1)CC(F)(F)F, N#CC(O)(CCc1ccccc1)CC(F)(F)F, -10.5
methyl: CCC(=O)CCc1ccccc1, CCC(O)(C#N)CCc1ccccc1, -10.4
ethyl: CCCC(=O)CCc1ccccc1, CCCC(O)(C#N)CCc1ccccc1, -10.3
hydroxymethyl: O=C(CCO)CCc1ccccc1, N#CC(O)(CCO)CCc1ccccc1, -10.2
carboxymethyl: O=C(O)CCC(=O)CCc1ccccc1, N#CC(O)(CCC(=O)O)CCc1ccccc1, -9.5
methylthio: CSCC(=O)CCc1ccccc1, CSCC(O)(C#N)CCc1ccccc1, -9.2
isopropyl: CC(C)CC(=O)CCc1ccccc1, CC(C)CC(O)(C#N)CCc1ccccc1, -9.1
tert-butyl: CC(C)(C)CC(=O)CCc1ccccc1, CC(C)(C)CC(O)(C#N)CCc1ccccc1, -8.6

## Bond dissociation enthalpy

substituent: molecule, product, bond dissociation enthalpy (kcal/mol)
2-thienyl: CC(=O)OCCc1cccs1, CC(=O)OC[CH]c1cccs1 + [H], 86.1
vinyl: C=CCCOC(C)=O, C=C[CH]COC(C)=O + [H], 86.7
4-aminophenyl: CC(=O)OCCc1ccc(N)cc1, CC(=O)OC[CH]c1ccc(N)cc1 + [H], 88.0
isopropenyl: C=C(C)CCOC(C)=O, C=C(C)[CH]COC(C)=O + [H], 88.5
4-chlorophenyl: CC(=O)OCCc1ccc(Cl)cc1, CC(=O)OC[CH]c1ccc(Cl)cc1 + [H], 89.2
phenyl: CC(=O)OCCc1ccccc1, CC(=O)OC[CH]c1ccccc1 + [H], 89.2
4-methoxyphenyl: COc1ccc(CCOC(C)=O)cc1, COc1ccc([CH]COC(C)=O)cc1 + [H], 89.3
propynyl: CC#CCCOC(C)=O, CC#C[CH]COC(C)=O + [H], 89.4
amino: CC(=O)OCCN, CC(=O)OC[CH]N + [H], 89.7
4-(trifluoromethyl)phenyl: CC(=O)OCCc1ccc(C(F)(F)F)cc1, CC(=O)OC[CH]c1ccc(C(F)(F)F)cc1 + [H], 89.8
4-pyridyl: CC(=O)OCCc1ccncc1, CC(=O)OC[CH]c1ccncc1 + [H], 89.9
ethynyl: C#CCCOC(C)=O, C#C[CH]COC(C)=O + [H], 90.0
acetamido: CC(=O)NCCOC(C)=O, CC(=O)N[CH]COC(C)=O + [H], 90.5
dimethylamino: CC(=O)OCCN(C)C, CC(=O)OC[CH]N(C)C + [H], 90.6
hydroxy: CC(=O)OCCO, CC(=O)OC[CH]O + [H], 91.3
formyl: CC(=O)OCCC=O, CC(=O)OC[CH]C=O + [H], 92.2
methylthio: CSCCOC(C)=O, CS[CH]COC(C)=O + [H], 92.9
mercapto: CC(=O)OCCS, CC(=O)OC[CH]S + [H], 92.9
acetyl: CC(=O)CCOC(C)=O, CC(=O)[CH]COC(C)=O + [H], 93.7
methoxy: COCCOC(C)=O, CO[CH]COC(C)=O + [H], 93.9
cyano: CC(=O)OCCC#N, CC(=O)OC[CH]C#N + [H], 94.5
dihydroxyboryl: CC(=O)OCCB(O)O, CC(=O)OC[CH]B(O)O + [H], 94.9
phenoxy: CC(=O)OCCOc1ccccc1, CC(=O)OC[CH]Oc1ccccc1 + [H], 95.4
carboxy: CC(=O)OCCC(=O)O, CC(=O)OC[CH]C(=O)O + [H], 95.9
methoxycarbonyl: COC(=O)CCOC(C)=O, COC(=O)[CH]COC(C)=O + [H], 96.0
oxiranyl: CC(=O)OCCC1CO1, CC(=O)OC[CH]C1CO1 + [H], 97.4
2-hydroxyethyl: CC(=O)OCCCCO, CC(=O)OC[CH]CCO + [H], 98.3
bromo: CC(=O)OCCBr, CC(=O)OC[CH]Br + [H], 98.9
trimethylsilyl: CC(=O)OCC[Si](C)(C)C, CC(=O)OC[CH][Si](C)(C)C + [H], 99.0
benzyl: CC(=O)OCCCc1ccccc1, CC(=O)OC[CH]Cc1ccccc1 + [H], 99.3
fluoro: CC(=O)OCCF, CC(=O)OC[CH]F + [H], 99.4
methyl: CCCOC(C)=O, C[CH]COC(C)=O + [H], 99.5
isopropyl: CC(=O)OCCC(C)C, CC(=O)OC[CH]C(C)C + [H], 100.0
ethyl: CCCCOC(C)=O, CC[CH]COC(C)=O + [H], 100.2
allyl: C=CCCCOC(C)=O, C=CC[CH]COC(C)=O + [H], 100.2
2-oxopropyl: CC(=O)CCCOC(C)=O, CC(=O)C[CH]COC(C)=O + [H], 100.6
propargyl: C#CCCCOC(C)=O, C#CC[CH]COC(C)=O + [H], 100.9
methylsulfonyl: CC(=O)OCCS(C)(=O)=O, CC(=O)OC[CH]S(C)(=O)=O + [H], 101.2
cyanomethyl: CC(=O)OCCCC#N, CC(=O)OC[CH]CC#N + [H], 101.5
H: ethyl acetate (CCOC(C)=O), [CH2]COC(C)=O + [H], 102.9

tert-butyl: CC(C)(C)c1cc(C(N)=O)ccn1, CC(C)(C)c1[c]c(C(N)=O)ccn1 + [H], 109.9
phenyl: NC(=O)c1ccnc(-c2ccccc2)c1, NC(=O)c1[c]c(-c2ccccc2)ncc1 + [H], 110.0
dimethylamino: CN(C)c1cc(C(N)=O)ccn1, CN(C)c1[c]c(C(N)=O)ccn1 + [H], 110.3
ethyl: CCc1cc(C(N)=O)ccn1, CCc1[c]c(C(N)=O)ccn1 + [H], 110.9
isopropyl: CC(C)c1cc(C(N)=O)ccn1, CC(C)c1[c]c(C(N)=O)ccn1 + [H], 111.0
vinyl: C=Cc1cc(C(N)=O)ccn1, C=Cc1[c]c(C(N)=O)ccn1 + [H], 111.0
cyclopropyl: NC(=O)c1ccnc(C2CC2)c1, NC(=O)c1[c]c(C2CC2)ncc1 + [H], 111.2
acetoxy: CC(=O)Oc1cc(C(N)=O)ccn1, CC(=O)Oc1[c]c(C(N)=O)ccn1 + [H], 111.3
benzyl: NC(=O)c1ccnc(Cc2ccccc2)c1, NC(=O)c1[c]c(Cc2ccccc2)ncc1 + [H], 111.3
acetamido: CC(=O)Nc1cc(C(N)=O)ccn1, CC(=O)Nc1[c]c(C(N)=O)ccn1 + [H], 111.4
H: NC(=O)c1ccncc1, NC(=O)c1[c]cncc1 + [H], 111.4
hydroxymethyl: NC(=O)c1ccnc(CO)c1, NC(=O)c1[c]c(CO)ncc1 + [H], 111.5
methylthio: CSc1cc(C(N)=O)ccn1, CSc1[c]c(C(N)=O)ccn1 + [H], 111.7
aminomethyl: NCc1cc(C(N)=O)ccn1, NCc1[c]c(C(N)=O)ccn1 + [H], 111.7
mercapto: NC(=O)c1ccnc(S)c1, NC(=O)c1[c]c(S)ncc1 + [H], 111.7
amino: NC(=O)c1ccnc(N)c1, NC(=O)c1[c]c(N)ncc1 + [H], 111.9
ethynyl: C#Cc1cc(C(N)=O)ccn1, C#Cc1[c]c(C(N)=O)ccn1 + [H], 112.0
bromo: NC(=O)c1ccnc(Br)c1, NC(=O)c1[c]c(Br)ncc1 + [H], 112.4
trifluoromethyl: NC(=O)c1ccnc(C(F)(F)F)c1, NC(=O)c1[c]c(C(F)(F)F)ncc1 + [H], 112.5
chloro: NC(=O)c1ccnc(Cl)c1, NC(=O)c1[c]c(Cl)ncc1 + [H], 112.6
cyano: N#Cc1cc(C(N)=O)ccn1, N#Cc1[c]c(C(N)=O)ccn1 + [H], 112.7
methoxy: COc1cc(C(N)=O)ccn1, COc1[c]c(C(N)=O)ccn1 + [H], 112.8
methoxycarbonyl: COC(=O)c1cc(C(N)=O)ccn1, COC(=O)c1[c]c(C(N)=O)ccn1 + [H], 112.9
acetyl: CC(=O)c1cc(C(N)=O)ccn1, CC(=O)c1[c]c(C(N)=O)ccn1 + [H], 113.0
hydroxy: NC(=O)c1ccnc(O)c1, NC(=O)c1[c]c(O)ncc1 + [H], 113.0
formyl: NC(=O)c1ccnc(C=O)c1, NC(=O)c1[c]c(C=O)ncc1 + [H], 113.2
nitro: NC(=O)c1ccnc([N+](=O)[O-])c1, NC(=O)c1[c]c([N+](=O)[O-])ncc1 + [H], 113.2
fluoro: NC(=O)c1ccnc(F)c1, NC(=O)c1[c]c(F)ncc1 + [H], 113.2
carbamoyl: NC(=O)c1ccnc(C(N)=O)c1, NC(=O)c1[c]c(C(N)=O)ncc1 + [H], 113.6
carboxy: NC(=O)c1ccnc(C(=O)O)c1, NC(=O)c1[c]c(C(=O)O)ncc1 + [H], 113.9
methylsulfonyl: CS(=O)(=O)c1cc(C(N)=O)ccn1, CS(=O)(=O)c1[c]c(C(N)=O)ccn1 + [H], 113.9